# Reaction enthalpies from bond strengths (calculated, gas phase, 298.15 K, bond dissociation enthalpies in kcal/mol, ±0.6 kcal/mol)

Nc1ccc(C(=S)Cc2ccco2)cc1 + water, O → OC(=S)Cc1ccco1 + aniline, Nc1ccccc1; broken C-C in Nc1ccc(C(=S)Cc2ccco2)cc1 103.8, O-H in water, O 118.6; formed C-O in OC(=S)Cc1ccco1 104.5, C-H in aniline, Nc1ccccc1 113.6; ΔH 222.4 - 218.1 = 4.3 kcal/mol

O=CC(=O)C1CCC1 + chlorine, ClCl → hydrogen chloride, Cl + O=C(Cl)C(=O)C1CCC1; broken H-C in O=CC(=O)C1CCC1 88.1, Cl-Cl in chlorine, ClCl 57.8; formed H-Cl in hydrogen chloride, Cl 103.0, C-Cl in O=C(Cl)C(=O)C1CCC1 80.3; ΔH 145.9 - 183.3 = -37.4 kcal/mol